Reaction enthalpies from bond strengths, computed (gas phase, 298.15 K, bond dissociation enthalpies in kcal/mol, from a machine-learned potential, ±0.5 kcal/mol):

FC(F)c1ccn[nH]1 + chlorine, ClCl -> hydrogen chloride, Cl + FC(F)c1[nH]ncc1Cl
Broken: H-C in FC(F)c1ccn[nH]1 120.9, Cl-Cl in chlorine, ClCl 57.8
Formed: H-Cl in hydrogen chloride, Cl 103.0, C-Cl in FC(F)c1[nH]ncc1Cl 101.1
ΔH = 178.7 - 204.1 = -25.4 kcal/mol

Fc1cc(C(F)(F)F)[nH]n1 + ammonia, N -> NC(F)(F)F + Fc1cc[nH]n1
Broken: C-C in Fc1cc(C(F)(F)F)[nH]n1 113.8, N-H in ammonia, N 107.2
Formed: C-N in NC(F)(F)F 104.3, C-H in Fc1cc[nH]n1 119.6
ΔH = 221.0 - 223.9 = -2.9 kcal/mol

Fc1cc[nH]n1 + hydrogen fluoride, F -> Fc1cc(F)[nH]n1 + hydrogen, [H][H]
Broken: C-H in Fc1cc[nH]n1 119.6, F-H in hydrogen fluoride, F 136.3
Formed: C-F in Fc1cc(F)[nH]n1 128.2, H-H in hydrogen, [H][H] 104.1
ΔH = 255.9 - 232.3 = 23.6 kcal/mol